Computed enthalpies of isomers (isolated molecules, 298.15 K)

C10H14O2 (±2 kJ/mol):

isomer,enthalpy above the lowest of these (kJ/mol)
CC(=O)C[C@@H]1CCC=C[C@H]1C=O,0.0
C#CC[C@@H](C=C)OC/C=C/OC,322.9

C4H6N2 (±0.7 kJ/mol):

isomer,enthalpy above the lowest of these (kJ/mol)
C/C=C/C=[N+]=[N-],0.0
C/C=C\C=[N+]=[N-],1.2

C6H6F2N2O2S (±2 kJ/mol):

isomer,enthalpy above the lowest of these (kJ/mol)
CS(=O)(=O)c1nccc(C(F)F)n1,0.0
C=Cc1nc(N(O)C(F)F)c(O)s1,140.5